Reaction thermochemistry (calculated, isolated molecules, 298.15 K, ±3 kJ/mol)

reaction: type | heat of reaction (kJ/mol)
CS(=O)(=O)NC(=O)Nc1ccco1 + ClCl ⇌ CS(=O)(=O)NC(=O)Nc1cc(Cl)co1 + Cl: chlorination of the aromatic ring | -108.4
CS(=O)(=O)NC(=O)Nc1ccco1 + O[N+](=O)[O-] ⇌ CS(=O)(=O)NC(=O)Nc1ccc([N+](=O)[O-])o1 + O: nitration of the aromatic ring with nitric acid | -107.8
CS(=O)(=O)NC(=O)Nc1ccco1 + ClCl ⇌ CS(=O)(=O)NC(=O)Nc1ccc(Cl)o1 + Cl: chlorination of the aromatic ring | -108.2
CS(=O)(=O)NC(=O)Nc1ccco1 + O ⇌ CS(N)(=O)=O + O=C(O)Nc1ccco1: hydrolysis of the C(=O)-N bond | -5.7
CS(=O)(=O)NC(=O)Nc1ccco1 + O[N+](=O)[O-] ⇌ CS(=O)(=O)NC(=O)Nc1cc([N+](=O)[O-])co1 + O: nitration of the aromatic ring with nitric acid | -111.2
CS(=O)(=O)NC(=O)Nc1ccco1 + O ⇌ CS(=O)(=O)NC(=O)O + Nc1ccco1: hydrolysis of the C(=O)-N bond | 21.5
CS(=O)(=O)NC(=O)Nc1ccco1 + ClCl ⇌ O=C(Nc1ccco1)NS(=O)(=O)CCl + Cl: chlorination of a saturated carbon | -91.9
CS(=O)(=O)NC(N)=O + ClCl ⇌ NC(=O)NS(=O)(=O)CCl + Cl: chlorination of a saturated carbon | -92.8
CS(=O)(=O)NC(N)=O + O ⇌ CS(=O)(=O)NC(=O)O + N: hydrolysis of the C(=O)-N bond | 19.1
CS(=O)(=O)NC(N)=O + O ⇌ CS(N)(=O)=O + NC(=O)O: hydrolysis of the C(=O)-N bond | -4.4
CS(=O)NC(=O)NC(C)(C)C + O ⇌ CC(C)(C)N + CS(=O)NC(=O)O: hydrolysis of the C(=O)-N bond | 24.9
CS(=O)NC(=O)NC(C)(C)C + C ⇌ CC + CC(C)NC(=O)NS(C)=O: exchange of groups with methane | 23.2
CS(=O)NC(=O)NC(C)(C)C + ClCl ⇌ CC(C)(C)NC(=O)NS(=O)CCl + Cl: chlorination of a saturated carbon | -100.2
CS(=O)NC(=O)NC(C)(C)C + O ⇌ CC(C)(C)NC(=O)O + CS(N)=O: hydrolysis of the C(=O)-N bond | -10.4
CS(=O)NC(=O)NC(C)(C)C + ClCl ⇌ CS(=O)NC(=O)NC(C)(C)CCl + Cl: chlorination of a saturated carbon | -117.5